Geometry (computed, gas phase, Å, at the energy minimum)

**CN(C)[C@@H]1C[C@@H]2C[C@@H]3CNC[C@H]3C[C@@H]2C[C@@H]1O, C14H26N2O**

43
C14H26N2O
H -0.41 -3.25 0.21
H -0.45 3.97 2.67
H 2.45 3.69 2.96
H 1.39 2.40 3.54
H -0.35 -4.54 -3.21
H 1.32 -3.30 -2.28
H 0.87 5.03 2.13
C 0.28 1.90 1.11
H -1.80 0.33 0.72
C 1.05 0.60 1.02
H -0.17 -1.09 1.60
N 1.10 3.05 1.53
H -0.63 -1.60 -2.31
O 0.66 2.88 -1.08
H -2.41 -1.87 0.13
H 1.20 -4.55 -1.03
H 0.04 0.65 -1.67
C -1.96 -1.27 -0.66
H 1.27 3.29 -0.44
C 0.05 -2.74 -0.64
H -2.20 -3.29 -3.02
C 1.95 2.77 2.67
H -0.56 1.77 1.82
C -0.78 0.98 -1.03
H 1.57 0.38 1.95
H 1.82 0.71 0.25
H 2.72 2.04 2.41
C -1.15 -0.12 -0.04
H -1.18 2.90 -0.15
C -1.68 -3.45 -2.07
H 1.76 -1.99 0.46
C -1.08 -2.18 -1.49
H -2.78 -0.85 -1.25
N -0.54 -4.38 -2.24
H 1.39 -1.12 -1.01
C 0.94 -1.62 -0.15
H -2.41 -3.87 -1.37
C 0.24 4.19 1.85
C 0.64 -3.79 -1.57
H -0.34 4.48 0.98
H -1.62 1.22 -1.68
C 0.13 -0.60 0.67
C -0.31 2.23 -0.29

Rotational constants (GHz): 1.214, 0.232, 0.216

**CN(C)[C@@H]1C[C@@H]2C[C@H]3CNC[C@H]3C[C@H]2C[C@H]1O, C14H26N2O**

43
C14H26N2O
H 0.87 0.22 0.89
H 0.69 2.31 -0.44
H 0.27 -0.24 -2.06
H -1.84 -2.45 3.83
H -0.71 1.53 -3.75
H -2.71 1.24 0.40
C -1.26 1.82 -1.07
H 2.08 -2.77 2.80
H -1.75 1.25 -1.87
C 0.73 0.32 -1.24
H 0.59 -3.60 1.23
H 2.70 2.18 -2.51
H 1.60 -1.10 2.57
H 0.99 1.03 -3.92
H -1.14 3.60 -1.75
C -1.03 -2.32 1.81
H -0.95 -0.29 2.48
H 0.62 -2.71 4.55
C -1.13 -0.25 0.35
H -2.53 -0.79 1.90
C 0.84 -1.79 0.12
C 0.32 1.88 -3.73
H 2.17 3.55 -1.52
C -0.99 -2.80 3.25
C -1.46 -0.86 1.70
H 1.81 0.28 -1.40
H -1.64 -0.84 -0.43
O -1.71 3.16 -1.10
H 2.16 3.68 -3.28
C 1.98 3.01 -2.44
C -1.63 1.19 0.26
N 0.25 -2.20 3.76
C 0.44 -2.52 1.39
C 0.37 -0.34 0.08
H -0.98 -3.89 3.28
H -1.17 1.79 1.05
C 0.25 1.77 -1.28
H 1.92 -1.83 -0.01
H 0.40 -2.30 -0.74
C 1.22 -2.12 2.65
N 0.60 2.56 -2.47
H -1.69 -2.95 1.20
H 0.45 2.60 -4.55

Rotational constants (GHz): 1.052, 0.245, 0.220